Vibrations (calculated, isolated molecules, harmonic)

**COC(=O)c1cccnc1CN, C8H10N2O2**

Frequencies (harmonic, cm-1): 46, 92, 109, 134, 154, 168, 226, 284, 315, 349, 359, 405, 443, 515, 526, 610, 673, 754, 787, 815, 846, 855, 892, 922, 983, 1000, 1007, 1076, 1103, 1110, 1154, 1176, 1186, 1221, 1239, 1276, 1301, 1320, 1378, 1398, 1471, 1481, 1489, 1490, 1497, 1508, 1615, 1632, 1650, 1775, 3068, 3080, 3135, 3151, 3174, 3183, 3208, 3222, 3502, 3595
Zero-point energy: 467.3 kJ/mol
Entropy at 298.15 K (vibrations below 60 cm^-1 counted as 60): 436.4 J/(mol K)
Rotational constants (GHz): 1.343, 0.804, 0.526

**O=S(=O)(N[C@@H]1CCCCCCS1)C1CCCCC1, C13H25NO2S2**

Frequencies (harmonic, cm-1): 24, 35, 43, 70, 106, 123, 167, 176, 192, 215, 223, 228, 237, 252, 274, 308, 318, 346, 362, 379, 420, 437, 440, 464, 468, 496, 513, 550, 612, 638, 666, 720, 744, 774, 800, 805, 818, 840, 867, 882, 898, 909, 913, 920, 942, 947, 1009, 1029, 1032, 1037, 1053, 1069, 1076, 1094, 1096, 1118, 1123, 1143, 1158, 1163, 1178, 1204, 1210, 1220, 1246, 1268, 1279, 1289, 1293, 1303, 1310, 1321, 1328, 1335, 1338, 1364, 1368, 1375, 1378, 1388, 1389, 1393, 1394, 1397, 1406, 1408, 1421, 1468, 1483, 1488, 1490, 1492, 1492, 1498, 1501, 1507, 1511, 1515, 3018, 3018, 3020, 3023, 3025, 3027, 3038, 3042, 3043, 3046, 3049, 3052, 3054, 3066, 3067, 3073, 3080, 3081, 3085, 3090, 3100, 3104, 3107, 3108, 3547
Zero-point energy: 998.7 kJ/mol
Entropy at 298.15 K (vibrations below 60 cm^-1 counted as 60): 570.5 J/(mol K)
Rotational constants (GHz): 0.589, 0.192, 0.179

**COC/C=C\[C@@H](O)c1ccc([N+](=O)[O-])cc1, C11H13NO4**

Frequencies (harmonic, cm-1): 25, 29, 54, 62, 75, 98, 136, 163, 198, 230, 238, 281, 292, 354, 383, 417, 424, 464, 509, 529, 540, 575, 635, 641, 696, 716, 754, 762, 838, 855, 871, 892, 967, 983, 988, 1000, 1005, 1013, 1035, 1086, 1116, 1129, 1134, 1148, 1187, 1195, 1225, 1228, 1243, 1266, 1273, 1321, 1332, 1352, 1387, 1402, 1432, 1439, 1458, 1484, 1500, 1513, 1529, 1536, 1583, 1652, 1655, 1694, 2983, 2985, 3006, 3042, 3067, 3148, 3165, 3179, 3189, 3225, 3235, 3237, 3741
Zero-point energy: 606.7 kJ/mol
Entropy at 298.15 K (vibrations below 60 cm^-1 counted as 60): 525.0 J/(mol K)
Rotational constants (GHz): 1.731, 0.196, 0.185

**COc1ccc([C@@H]2CC[C@H]([N+](=O)[O-])C2)cc1, C12H15NO3**

Frequencies (harmonic, cm-1): 2, 33, 43, 74, 106, 129, 205, 206, 237, 270, 290, 303, 336, 401, 426, 437, 470, 510, 548, 584, 641, 651, 682, 741, 755, 780, 823, 827, 850, 860, 875, 926, 943, 950, 966, 988, 989, 1026, 1032, 1082, 1087, 1111, 1129, 1183, 1191, 1197, 1205, 1214, 1227, 1252, 1280, 1290, 1308, 1319, 1334, 1339, 1350, 1353, 1361, 1397, 1410, 1457, 1479, 1482, 1490, 1502, 1506, 1518, 1556, 1607, 1629, 1666, 3020, 3027, 3056, 3068, 3081, 3088, 3114, 3124, 3132, 3153, 3158, 3169, 3169, 3204, 3220
Zero-point energy: 677.2 kJ/mol
Entropy at 298.15 K (vibrations below 60 cm^-1 counted as 60): 500.9 J/(mol K)
Rotational constants (GHz): 1.588, 0.223, 0.207

**CC(=O)CC(=O)NCP(C)C, C7H14NO2P**

Frequencies (harmonic, cm-1): 12, 42, 57, 71, 75, 122, 160, 201, 202, 236, 237, 268, 294, 318, 382, 430, 455, 576, 584, 658, 687, 712, 732, 738, 768, 829, 844, 870, 904, 919, 967, 979, 996, 1053, 1110, 1188, 1235, 1282, 1288, 1316, 1319, 1334, 1366, 1403, 1427, 1448, 1460, 1472, 1472, 1477, 1484, 1486, 1590, 1728, 1768, 3025, 3030, 3041, 3047, 3055, 3096, 3111, 3115, 3119, 3123, 3124, 3135, 3167, 3546
Zero-point energy: 542.9 kJ/mol
Entropy at 298.15 K (vibrations below 60 cm^-1 counted as 60): 497.7 J/(mol K)
Rotational constants (GHz): 1.612, 0.512, 0.443

**COCC/C(=N/O)C1CCC1, C8H15NO2**

Frequencies (harmonic, cm-1): 36, 64, 87, 99, 143, 165, 194, 230, 241, 294, 323, 346, 409, 454, 522, 560, 601, 667, 750, 796, 845, 891, 926, 941, 956, 970, 991, 1036, 1047, 1068, 1099, 1140, 1171, 1186, 1205, 1207, 1250, 1254, 1257, 1265, 1280, 1283, 1284, 1300, 1355, 1380, 1404, 1420, 1478, 1480, 1483, 1490, 1500, 1512, 1516, 1530, 1687, 2982, 2997, 3024, 3053, 3063, 3064, 3067, 3075, 3080, 3118, 3119, 3138, 3142, 3148, 3848
Zero-point energy: 598.1 kJ/mol
Entropy at 298.15 K (vibrations below 60 cm^-1 counted as 60): 454.0 J/(mol K)
Rotational constants (GHz): 1.223, 0.911, 0.654